Conformers, computed (isolated molecules, atoms numbered as in the SMILES, hydrogens last, ±0.004 eV):

Nc1ccc(CSCCO)cc1

conformer: shape, relative energy (eV)
1: H13-N1-C2-C3 -157°; C4-C5-C6-S7 -116°; C5-C6-S7-C8 57°; C6-S7-C8-C9 69°; S7-C8-C9-O10 56°, 0.000
2: H13-N1-C2-C3 157°; C4-C5-C6-S7 -109°; C5-C6-S7-C8 57°; C6-S7-C8-C9 -90°; S7-C8-C9-O10 -56°, 0.027
3: H13-N1-C2-C3 -156°; C4-C5-C6-S7 -112°; C5-C6-S7-C8 59°; C6-S7-C8-C9 96°; S7-C8-C9-O10 -55°, 0.054
4: H13-N1-C2-C3 26°; C4-C5-C6-S7 -93°; C5-C6-S7-C8 -178°; C6-S7-C8-C9 -73°; S7-C8-C9-O10 -57°, 0.061
5: H13-N1-C2-C3 -157°; C4-C5-C6-S7 66°; C5-C6-S7-C8 59°; C6-S7-C8-C9 159°; S7-C8-C9-O10 -66°, 0.076

Nc1ccc(CSCCc2ccccc2)cc1

1: H18-N1-C2-C3 28°; C4-C5-C6-S7 57°; C5-C6-S7-C8 56°; C6-S7-C8-C9 91°; S7-C8-C9-C10 -66°, 0.000
2: H18-N1-C2-C3 -27°; C4-C5-C6-S7 -60°; C5-C6-S7-C8 -50°; C6-S7-C8-C9 -65°; S7-C8-C9-C10 178°, 0.012
3: H18-N1-C2-C3 156°; C4-C5-C6-S7 -61°; C5-C6-S7-C8 -50°; C6-S7-C8-C9 -66°; S7-C8-C9-C10 178°, 0.013
4: H18-N1-C2-C3 -157°; C4-C5-C6-S7 -108°; C5-C6-S7-C8 54°; C6-S7-C8-C9 -94°; S7-C8-C9-C10 179°, 0.029
5: H18-N1-C2-C3 -157°; C4-C5-C6-S7 -109°; C5-C6-S7-C8 56°; C6-S7-C8-C9 -93°; S7-C8-C9-C10 179°, 0.030

Nc1ccc(CSCc2ccc(F)cc2)cc1

1: H18-N1-C2-C3 -157°; C4-C5-C6-S7 -55°; C5-C6-S7-C8 -59°; C6-S7-C8-C9 -62°; S7-C8-C9-C10 124°, 0.000
2: H18-N1-C2-C3 -28°; C4-C5-C6-S7 56°; C5-C6-S7-C8 54°; C6-S7-C8-C9 -83°; S7-C8-C9-C10 -54°, 0.032
3: H18-N1-C2-C3 -158°; C4-C5-C6-S7 52°; C5-C6-S7-C8 57°; C6-S7-C8-C9 -80°; S7-C8-C9-C10 -58°, 0.033
4: H18-N1-C2-C3 27°; C4-C5-C6-S7 112°; C5-C6-S7-C8 -61°; C6-S7-C8-C9 178°; S7-C8-C9-C10 86°, 0.080
5: H18-N1-C2-C3 -26°; C4-C5-C6-S7 116°; C5-C6-S7-C8 -61°; C6-S7-C8-C9 173°; S7-C8-C9-C10 88°, 0.082

O=C(O)CCSCBr

1: O1-C2-O3-H9 2°; O1-C2-C4-C5 -116°; C2-C4-C5-S6 49°; C4-C5-S6-C7 51°; C5-S6-C7-Br8 61°, 0.000
2: O1-C2-O3-H9 -1°; O1-C2-C4-C5 -19°; C2-C4-C5-S6 -69°; C4-C5-S6-C7 107°; C5-S6-C7-Br8 71°, 0.001
3: O1-C2-O3-H9 0°; O1-C2-C4-C5 -4°; C2-C4-C5-S6 172°; C4-C5-S6-C7 60°; C5-S6-C7-Br8 61°, 0.021
4: O1-C2-O3-H9 0°; O1-C2-C4-C5 3°; C2-C4-C5-S6 -176°; C4-C5-S6-C7 -178°; C5-S6-C7-Br8 71°, 0.035
5: O1-C2-O3-H9 -1°; O1-C2-C4-C5 -25°; C2-C4-C5-S6 -76°; C4-C5-S6-C7 169°; C5-S6-C7-Br8 68°, 0.047

O=C(O)CCSCC(=O)O

1: O1-C2-O3-H11 2°; O1-C2-C4-C5 -115°; C2-C4-C5-S6 48°; C4-C5-S6-C7 53°; C5-S6-C7-C8 63°, 0.000
2: O1-C2-O3-H11 0°; O1-C2-C4-C5 -4°; C2-C4-C5-S6 170°; C4-C5-S6-C7 59°; C5-S6-C7-C8 58°, 0.021
3: O1-C2-O3-H11 -1°; O1-C2-C4-C5 59°; C2-C4-C5-S6 57°; C4-C5-S6-C7 58°; C5-S6-C7-C8 61°, 0.021
4: O1-C2-O3-H11 0°; O1-C2-C4-C5 -6°; C2-C4-C5-S6 177°; C4-C5-S6-C7 179°; C5-S6-C7-C8 -68°, 0.083
5: O1-C2-O3-H11 -1°; O1-C2-C4-C5 -9°; C2-C4-C5-S6 178°; C4-C5-S6-C7 -111°; C5-S6-C7-C8 68°, 0.089

O=C(O)CCSCCCl

1: O1-C2-O3-H10 0°; O1-C2-C4-C5 4°; C2-C4-C5-S6 -179°; C4-C5-S6-C7 77°; C5-S6-C7-C8 80°, 0.000
2: O1-C2-O3-H10 2°; O1-C2-C4-C5 -119°; C2-C4-C5-S6 51°; C4-C5-S6-C7 53°; C5-S6-C7-C8 67°, 0.012
3: O1-C2-O3-H10 1°; O1-C2-C4-C5 -135°; C2-C4-C5-S6 74°; C4-C5-S6-C7 -70°; C5-S6-C7-C8 -68°, 0.017
4: O1-C2-O3-H10 0°; O1-C2-C4-C5 -6°; C2-C4-C5-S6 179°; C4-C5-S6-C7 -103°; C5-S6-C7-C8 70°, 0.040
5: O1-C2-O3-H10 0°; O1-C2-C4-C5 -103°; C2-C4-C5-S6 179°; C4-C5-S6-C7 76°; C5-S6-C7-C8 79°, 0.043